Conformers (computed, isolated molecules, atoms numbered as in the SMILES, hydrogens last, from a machine-learned potential, ±0.004 eV):

CSc1cc(C=O)nc(C(N)=O)n1:

| conformer | shape | ΔE (eV) |
| --- | --- | --- |
| 1 | C1-S2-C3-C4 -179°; C4-C5-C6-O7 -1°; N8-C9-C10-N11 -1°; C9-C10-N11-H19 179° | 0.000 |
| 2 | C1-S2-C3-C4 180°; C4-C5-C6-O7 0°; N8-C9-C10-N11 178°; C9-C10-N11-H19 3° | 0.056 |
| 3 | C1-S2-C3-C4 180°; C4-C5-C6-O7 180°; N8-C9-C10-N11 1°; C9-C10-N11-H19 -1° | 0.111 |

NC(=O)[C@H]1CC[C@H](S(=O)(=O)N[C@H]2Cc3nonc32)O1:

| conformer | shape | ΔE (eV) |
| --- | --- | --- |
| 1 | H20-N1-C2-O3 4°; N1-C2-C4-C5 -112°; C6-C7-S8-O9 -63°; C7-S8-N11-C12 72°; S8-N11-C12-C13 158°; hydrogen bond N1-H···N17 2.20 Å | 0.000 |
| 2 | H20-N1-C2-O3 0°; N1-C2-C4-C5 -99°; C6-C7-S8-O9 90°; C7-S8-N11-C12 -63°; S8-N11-C12-C13 -61°; hydrogen bond N1-H···N17 2.23 Å | 0.070 |
| 3 | H20-N1-C2-O3 2°; N1-C2-C4-C5 -111°; C6-C7-S8-O9 -176°; C7-S8-N11-C12 -119°; S8-N11-C12-C13 73° | 0.222 |

NC(=O)[C@H]1CC[C@H](S(=O)(=O)N[C@@H]2Cc3nonc32)O1:

| conformer | shape | ΔE (eV) |
| --- | --- | --- |
| 1 | H20-N1-C2-O3 173°; N1-C2-C4-C5 -124°; C6-C7-S8-O9 69°; C7-S8-N11-C12 117°; S8-N11-C12-C13 -77° | 0.000 |
| 2 | H20-N1-C2-O3 7°; N1-C2-C4-C5 -125°; C6-C7-S8-O9 70°; C7-S8-N11-C12 118°; S8-N11-C12-C13 -73° | 0.002 |
| 3 | H20-N1-C2-O3 174°; N1-C2-C4-C5 -123°; C6-C7-S8-O9 -62°; C7-S8-N11-C12 -93°; S8-N11-C12-C13 176° | 0.037 |

O=C(O)CC(=O)Nc1cccc(O)c1:

| conformer | shape | ΔE (eV) |
| --- | --- | --- |
| 1 | O1-C2-O3-H15 0°; O1-C2-C4-C5 -11°; C2-C4-C5-O6 -172°; C4-C5-N7-C8 178°; C5-N7-C8-C9 -180°; hydrogen bond N7-H···O1 1.89 Å | 0.000 |
| 2 | O1-C2-O3-H15 1°; O1-C2-C4-C5 19°; C2-C4-C5-O6 166°; C4-C5-N7-C8 -178°; C5-N7-C8-C9 -178°; hydrogen bond N7-H···O1 1.90 Å | 0.039 |
| 3 | O1-C2-O3-H15 0°; O1-C2-C4-C5 0°; C2-C4-C5-O6 179°; C4-C5-N7-C8 180°; C5-N7-C8-C9 2°; hydrogen bond N7-H···O1 1.89 Å | 0.040 |
| 4 | O1-C2-O3-H15 0°; O1-C2-C4-C5 -1°; C2-C4-C5-O6 -179°; C4-C5-N7-C8 -180°; C5-N7-C8-C9 0°; hydrogen bond N7-H···O1 1.88 Å | 0.054 |
| 5 | O1-C2-O3-H15 180°; O1-C2-C4-C5 180°; C2-C4-C5-O6 0°; C4-C5-N7-C8 180°; C5-N7-C8-C9 180°; hydrogen bond O3-H···O6 1.69 Å | 0.083 |

CC#Cc1cccc(/C=C\c2ccncc2)c1:

| conformer | shape | ΔE (eV) |
| --- | --- | --- |
| 1 | C7-C8-C9-C10 -141°; C9-C10-C11-C12 -143° | 0.000 |
| 2 | C7-C8-C9-C10 -141°; C9-C10-C11-C12 40° | 0.000 |
| 3 | C7-C8-C9-C10 -41°; C9-C10-C11-C12 144° | 0.003 |
| 4 | C7-C8-C9-C10 41°; C9-C10-C11-C12 39° | 0.003 |

O=CN(CCCl)CC(F)F:

| conformer | shape | ΔE (eV) |
| --- | --- | --- |
| 1 | O1-C2-N3-C4 -180°; C2-N3-C4-C5 -104°; N3-C4-C5-Cl6 63°; C2-N3-C7-C8 -84°; N3-C7-C8-F9 -62° | 0.000 |
| 2 | O1-C2-N3-C4 -180°; C2-N3-C4-C5 101°; N3-C4-C5-Cl6 -63°; C2-N3-C7-C8 -76°; N3-C7-C8-F9 -67° | 0.008 |
| 3 | O1-C2-N3-C4 178°; C2-N3-C4-C5 109°; N3-C4-C5-Cl6 -179°; C2-N3-C7-C8 -75°; N3-C7-C8-F9 -64° | 0.024 |
| 4 | O1-C2-N3-C4 1°; C2-N3-C4-C5 -76°; N3-C4-C5-Cl6 -64°; C2-N3-C7-C8 -97°; N3-C7-C8-F9 -177° | 0.030 |
| 5 | O1-C2-N3-C4 -5°; C2-N3-C4-C5 76°; N3-C4-C5-Cl6 71°; C2-N3-C7-C8 -89°; N3-C7-C8-F9 -180° | 0.051 |